## Bond dissociation enthalpies (calculated, gas phase, 298.15 K, some bonds left out, machine-learned potential, ±0.02 eV)

### CCC=Cc1cccc(Cl)c1

bond: radicals formed | bond dissociation enthalpy (eV)
C-C: [CH]=CCC + Clc1c[c]ccc1 | 5.083
C-H: CCC=Cc1cc[c]c(Cl)c1 + [H] | 4.978
C-H: CCC=Cc1[c]c(Cl)ccc1 + [H] | 4.931
C-H: CCC=Cc1c[c]cc(Cl)c1 + [H] | 4.890
C-H: CCC=Cc1[c]ccc(Cl)c1 + [H] | 4.889
C-H: CC[C]=Cc1cccc(Cl)c1 + [H] | 4.680
C-H: CCC=[C]c1cccc(Cl)c1 + [H] | 4.520
C-H: [CH2]CC=Cc1cccc(Cl)c1 + [H] | 4.408
C-C: [CH2]C + [CH]=Cc1cccc(Cl)c1 | 4.363
C-Cl: CCC=Cc1c[c]ccc1 + [Cl] | 4.204
C-H: C[CH]C=Cc1cccc(Cl)c1 + [H] | 3.459
C-C: [CH3] + [CH2]C=Cc1cccc(Cl)c1 | 3.064

### CC(=O)c1nc(C2CC2)cc([N+](=O)[O-])n1

C-H: CC(=O)c1nc(C2CC2)[c]c([N+](=O)[O-])n1 + [H] | 5.060
C-C: CC(=O)c1n[c]cc([N+](=O)[O-])n1 + [CH]1CC1 | 4.969
C-H: CC(=O)c1nc(C2[CH]C2)cc([N+](=O)[O-])n1 + [H] | 4.820
C-H: CC(=O)c1nc([C]2CC2)cc([N+](=O)[O-])n1 + [H] | 4.457
C-H: [CH2]C(=O)c1nc(C2CC2)cc([N+](=O)[O-])n1 + [H] | 4.131
C-C: C[C]=O + O=[N+]([O-])c1cc(C2CC2)n[c]n1 | 4.000
C-C: [CH3] + O=[C]c1nc(C2CC2)cc([N+](=O)[O-])n1 | 3.804
C-N: CC(=O)c1n[c]cc(C2CC2)n1 + O=[N+][O-] | 2.792

### NCN1CCN(O)CC1

N-H: [NH]CN1CCN(O)CC1 + [H] | 4.364
C-H: NCN1C[CH]N(O)CC1 + [H] | 4.184
C-H: NCN1[CH]CN(O)CC1 + [H] | 4.032
C-H: N[CH]N1CCN(O)CC1 + [H] | 4.004
C-N: [NH2] + [CH2]N1CCN(O)CC1 | 3.504
C-N: [CH2]N + ON1CC[N]CC1 | 3.324
O-H: NCN1CCN([O])CC1 + [H] | 3.257
N-O: NCN1CC[N]CC1 + [OH] | 2.754

### CCC(=O)OCC#N

C-C: [CH2]OC(=O)CC + [C]#N | 4.959
C-H: [CH2]CC(=O)OCC#N + [H] | 4.427
C-O: CC[C]=O + N#CC[O] | 4.356
C-C: [CH2]C + N#CCO[C]=O | 4.158
C-H: C[CH]C(=O)OCC#N + [H] | 4.052
C-H: CCC(=O)O[CH]C#N + [H] | 3.914
C-C: [CH3] + [CH2]C(=O)OCC#N | 3.765
C-O: CCC([O])=O + [CH2]C#N | 3.325

### Cc1ccc(C(=O)O)c([N+](=O)[O-])c1

C-H: Cc1[c]c([N+](=O)[O-])c(C(=O)O)cc1 + [H] | 5.010
C-H: Cc1c[c]c(C(=O)O)c([N+](=O)[O-])c1 + [H] | 4.979
C-H: Cc1[c]cc(C(=O)O)c([N+](=O)[O-])c1 + [H] | 4.925
O-H: Cc1ccc(C([O])=O)c([N+](=O)[O-])c1 + [H] | 4.788
C-C: [CH3] + O=C(O)c1cc[c]cc1[N+](=O)[O-] | 4.553
C-C: Cc1cc[c]c([N+](=O)[O-])c1 + O=[C]O | 4.438
C-H: [CH2]c1ccc(C(=O)O)c([N+](=O)[O-])c1 + [H] | 3.917
C-N: Cc1c[c]c(C(=O)O)cc1 + O=[N+][O-] | 2.898

### CS(=O)(=O)C1CC(=O)N([N+](=O)[O-])C1

C-H: [CH2]S(=O)(=O)C1CC(=O)N([N+](=O)[O-])C1 + [H] | 4.532
C-H: CS(=O)(=O)[C]1CC(=O)N([N+](=O)[O-])C1 + [H] | 4.272
C-H: CS(=O)(=O)C1[CH]C(=O)N([N+](=O)[O-])C1 + [H] | 4.075
C-H: CS(=O)(=O)C1[CH]N([N+](=O)[O-])C(=O)C1 + [H] | 4.064
C-S: [CH3] + O=C1CC([S](=O)=O)CN1[N+](=O)[O-] | 3.152
C-S: C[S](=O)=O + O=C1C[CH]CN1[N+](=O)[O-] | 2.934
N-N: CS(=O)(=O)C1C[N]C(=O)C1 + O=[N+][O-] | 1.932

### CCC1CC=CCC1

C-H: CCC1CC=[C]CC1 + [H] | 4.749
C-H: CCC1C[C]=CCC1 + [H] | 4.735
C-H: [CH2]CC1CC=CCC1 + [H] | 4.395
C-H: CCC1[CH]CC=CC1 + [H] | 4.294
C-H: C[CH]C1CC=CCC1 + [H] | 4.278
C-H: CC[C]1CC=CCC1 + [H] | 4.218
C-C: [CH3] + [CH2]C1CC=CCC1 | 3.871
C-C: [CH2]C + [CH]1CC=CCC1 | 3.804
C-H: CCC1[CH]C=CCC1 + [H] | 3.661
C-H: CCC1C[CH]C=CC1 + [H] | 3.642

### C=Cc1ccnc(C(C)=O)c1

C-C: [CH]=C + CC(=O)c1c[c]ccn1 | 5.018
C-H: C=Cc1[c]c(C(C)=O)ncc1 + [H] | 4.963
C-H: C=Cc1[c]cnc(C(C)=O)c1 + [H] | 4.906
C-H: [CH]=Cc1ccnc(C(C)=O)c1 + [H] | 4.818
C-H: C=Cc1c[c]nc(C(C)=O)c1 + [H] | 4.674
C-H: C=[C]c1ccnc(C(C)=O)c1 + [H] | 4.510
C-H: [CH2]C(=O)c1cc(C=C)ccn1 + [H] | 4.143
C-C: C=Cc1c[c]ncc1 + C[C]=O | 4.088
C-C: C=Cc1ccnc([C]=O)c1 + [CH3] | 3.845